## Computed enthalpies of isomers (gas phase, 298.15 K)

### C8H12N6 (±3 kJ/mol)

isomer                             relative enthalpy (kJ/mol)
CN(C)c1cnc(Cn2ccnn2)[nH]1          46.6
c1cnnc(/N=N/[C@@H]2CCNCN2)c1       177.9
CN(C)c1n[nH]c2c(NN)cncc12          74.0
CN(c1ncn[nH]1)[C@@H]1CNC[C@H]1C#N  0.0

### C8H9ClO3S (±2 kJ/mol)

isomer                      relative enthalpy (kJ/mol)
CS(=O)(=O)c1cc(Cl)cc(CO)c1  48.1
O=C(OCCCl)OCc1cccs1         0.0

### C5H6F2S (±0.8 kJ/mol)

isomer            relative enthalpy (kJ/mol)
C=C(/C=C/S)C(F)F  0.0
C=C(/C=C\S)C(F)F  5.3

### C14H13NO (±1.1 kJ/mol)

isomer                                relative enthalpy (kJ/mol)
c1ccc([C@@H](c2ccncc2)[C@@H]2CO2)cc1  0.0
c1ccc([C@@H](c2ccncc2)[C@H]2CO2)cc1   0.7

### C4H5NO4S (±0.8 kJ/mol)

isomer                              relative enthalpy (kJ/mol)
O=C1O[C@@H](S)C[C@@H]1[N+](=O)[O-]  0.0
O=C1O[C@@H](S)C[C@H]1[N+](=O)[O-]   3.5

### C14H19NO3S (±1.2 kJ/mol)

isomer                                  relative enthalpy (kJ/mol)
O/C=C\c1ncccc1CO[C@@H]1CS[C@@H](CCO)C1  0.9
O/C=C/c1ncccc1CO[C@@H]1CS[C@H](CCO)C1   33.9
O/C=C/c1ncccc1CO[C@@H]1CS[C@@H](CCO)C1  28.5
O/C=C\c1ncccc1CO[C@@H]1CS[C@H](CCO)C1   0.0

### C10H10O4S (±1 kJ/mol)

isomer                               relative enthalpy (kJ/mol)
CC(=O)O[C@@H]1C(=O)OC[C@H]1c1cccs1   0.0
CC(=O)O[C@@H]1C(=O)OC[C@@H]1c1cccs1  0.8

### C3H4BNO3 (±1.5 kJ/mol)

isomer        relative enthalpy (kJ/mol)
OB(O)c1cnoc1  81.2
OB(O)c1ccon1  70.5
OB(O)c1ncco1  0.0